Calculated electron affinities of radicals (gas phase, 298.15 K, ±0.5 kcal/mol)

radical	anion	electron affinity (kcal/mol)
CSC1C[C](OC(C)=O)C(=O)O1	CSC1C[C-](OC(C)=O)C(=O)O1	49.6
[CH2]C(=O)OC1CC(SC)OC1=O	[CH2-]C(=O)OC1CC(SC)OC1=O	53.6